# Calculated effects of one substituent (gas phase, 298.15 K, machine-learned potential, ±0.02 eV)

## Bond dissociation enthalpy

substituent: molecule | product | bond dissociation enthalpy (eV)
- tert-butyl: CC(C)(C)CC(=O)Nc1ccccc1 | CC(C)(C)C[C]=O + [NH]c1ccccc1 | 3.591
- methyl: CCC(=O)Nc1ccccc1 | CC[C]=O + [NH]c1ccccc1 | 3.597
- ethyl: CCCC(=O)Nc1ccccc1 | CCC[C]=O + [NH]c1ccccc1 | 3.613
- isopropyl: CC(C)CC(=O)Nc1ccccc1 | CC(C)C[C]=O + [NH]c1ccccc1 | 3.620
- cyclopropyl: O=C(CC1CC1)Nc1ccccc1 | O=[C]CC1CC1 + [NH]c1ccccc1 | 3.652
- vinyl: C=CCC(=O)Nc1ccccc1 | C=CC[C]=O + [NH]c1ccccc1 | 3.657
- bromo: O=C(CBr)Nc1ccccc1 | O=[C]CBr + [NH]c1ccccc1 | 3.659
- trifluoromethyl: O=C(CC(F)(F)F)Nc1ccccc1 | O=[C]CC(F)(F)F + [NH]c1ccccc1 | 3.670
- benzyl: O=C(CCc1ccccc1)Nc1ccccc1 | O=[C]CCc1ccccc1 + [NH]c1ccccc1 | 3.675
- hydroxymethyl: O=C(CCO)Nc1ccccc1 | O=[C]CCO + [NH]c1ccccc1 | 3.677
- acetoxy: CC(=O)OCC(=O)Nc1ccccc1 | CC(=O)OC[C]=O + [NH]c1ccccc1 | 3.684
- mercapto: O=C(CS)Nc1ccccc1 | O=[C]CS + [NH]c1ccccc1 | 3.687
- amino: NCC(=O)Nc1ccccc1 | NC[C]=O + [NH]c1ccccc1 | 3.693
- phenyl: O=C(Cc1ccccc1)Nc1ccccc1 | O=[C]Cc1ccccc1 + [NH]c1ccccc1 | 3.699
- chloro: O=C(CCl)Nc1ccccc1 | O=[C]CCl + [NH]c1ccccc1 | 3.708
- hydroxy: O=C(CO)Nc1ccccc1 | O=[C]CO + [NH]c1ccccc1 | 3.712
- aminomethyl: NCCC(=O)Nc1ccccc1 | NCC[C]=O + [NH]c1ccccc1 | 3.715
- dimethylamino: CN(C)CC(=O)Nc1ccccc1 | CN(C)C[C]=O + [NH]c1ccccc1 | 3.715
- methylthio: CSCC(=O)Nc1ccccc1 | CSC[C]=O + [NH]c1ccccc1 | 3.716
- formyl: O=CCC(=O)Nc1ccccc1 | O=[C]CC=O + [NH]c1ccccc1 | 3.740
- methoxy: COCC(=O)Nc1ccccc1 | COC[C]=O + [NH]c1ccccc1 | 3.745
- acetyl: CC(=O)CC(=O)Nc1ccccc1 | CC(=O)C[C]=O + [NH]c1ccccc1 | 3.745
- ethynyl: C#CCC(=O)Nc1ccccc1 | C#CC[C]=O + [NH]c1ccccc1 | 3.757
- nitro: O=C(C[N+](=O)[O-])Nc1ccccc1 | O=[C]C[N+](=O)[O-] + [NH]c1ccccc1 | 3.760
- carbamoyl: NC(=O)CC(=O)Nc1ccccc1 | NC(=O)C[C]=O + [NH]c1ccccc1 | 3.760
- carboxy: O=C(O)CC(=O)Nc1ccccc1 | O=[C]CC(=O)O + [NH]c1ccccc1 | 3.776
- fluoro: O=C(CF)Nc1ccccc1 | O=[C]CF + [NH]c1ccccc1 | 3.776
- methoxycarbonyl: COC(=O)CC(=O)Nc1ccccc1 | COC(=O)C[C]=O + [NH]c1ccccc1 | 3.778
- cyano: N#CCC(=O)Nc1ccccc1 | N#CC[C]=O + [NH]c1ccccc1 | 3.787
- acetamido: CC(=O)NCC(=O)Nc1ccccc1 | CC(=O)NC[C]=O + [NH]c1ccccc1 | 3.795
- methylsulfonyl: CS(=O)(=O)CC(=O)Nc1ccccc1 | CS(=O)(=O)C[C]=O + [NH]c1ccccc1 | 3.848

## Deprotonation enthalpy

substituent: molecule | product | deprotonation enthalpy (eV)
- mercapto: NCNC(=S)NS | NCNC(=S)[N-]S | 14.539
- carboxy: NCNC(=S)NC(=O)O | NCNC(=S)[N-]C(=O)O | 14.634
- carboxymethyl: NCNC(=S)NCC(=O)O | NCNC(=S)[N-]CC(=O)O | 14.656
- methoxycarbonyl: COC(=O)NC(=S)NCN | COC(=O)[N-]C(=S)NCN | 14.732
- 2-oxopropyl: CC(=O)CNC(=S)NCN | CC(=O)C[N-]C(=S)NCN | 14.810
- isopropyl: CC(C)NC(=S)NCN | CC(C)[N-]C(=S)NCN | 14.910
- H: NCNC(N)=S | [NH-]C(=S)NCN | 14.947

## Proton affinity

substituent: molecule | product | proton affinity (eV)
- cyano: N#CCNS(=O)(=O)c1cccc(S)c1 | N#CCNS(=O)(=[OH+])c1cccc(S)c1 | 8.256
- bromo: O=S(=O)(NCBr)c1cccc(S)c1 | O=S(=[OH+])(NCBr)c1cccc(S)c1 | 8.272
- chloro: O=S(=O)(NCCl)c1cccc(S)c1 | O=S(=[OH+])(NCCl)c1cccc(S)c1 | 8.277
- fluoro: O=S(=O)(NCF)c1cccc(S)c1 | O=S(=[OH+])(NCF)c1cccc(S)c1 | 8.280
- nitro: O=[N+]([O-])CNS(=O)(=O)c1cccc(S)c1 | O=[N+]([O-])CNS(=O)(=[OH+])c1cccc(S)c1 | 8.370
- trifluoromethyl: O=S(=O)(NCC(F)(F)F)c1cccc(S)c1 | O=S(=[OH+])(NCC(F)(F)F)c1cccc(S)c1 | 8.381
- mercapto: O=S(=O)(NCS)c1cccc(S)c1 | O=S(=[OH+])(NCS)c1cccc(S)c1 | 8.418
- ethynyl: C#CCNS(=O)(=O)c1cccc(S)c1 | C#CCNS(=O)(=[OH+])c1cccc(S)c1 | 8.477
- H: CNS(=O)(=O)c1cccc(S)c1 | CNS(=O)(=[OH+])c1cccc(S)c1 | 8.559
- hydroxy: O=S(=O)(NCO)c1cccc(S)c1 | O=S(=[OH+])(NCO)c1cccc(S)c1 | 8.573
- vinyl: C=CCNS(=O)(=O)c1cccc(S)c1 | C=CCNS(=O)(=[OH+])c1cccc(S)c1 | 8.612
- methyl: CCNS(=O)(=O)c1cccc(S)c1 | CCNS(=O)(=[OH+])c1cccc(S)c1 | 8.625
- cyclopropyl: O=S(=O)(NCC1CC1)c1cccc(S)c1 | O=S(=[OH+])(NCC1CC1)c1cccc(S)c1 | 8.641
- ethyl: CCCNS(=O)(=O)c1cccc(S)c1 | CCCNS(=O)(=[OH+])c1cccc(S)c1 | 8.654
- isopropyl: CC(C)CNS(=O)(=O)c1cccc(S)c1 | CC(C)CNS(=O)(=[OH+])c1cccc(S)c1 | 8.659
- methylthio: CSCNS(=O)(=O)c1cccc(S)c1 | CSCNS(=O)(=[OH+])c1cccc(S)c1 | 8.695
- tert-butyl: CC(C)(C)CNS(=O)(=O)c1cccc(S)c1 | CC(C)(C)CNS(=O)(=[OH+])c1cccc(S)c1 | 8.701
- phenyl: O=S(=O)(NCc1ccccc1)c1cccc(S)c1 | O=S(=[OH+])(NCc1ccccc1)c1cccc(S)c1 | 8.704
- acetoxy: CC(=O)OCNS(=O)(=O)c1cccc(S)c1 | CC(=O)OCNS(=O)(=[OH+])c1cccc(S)c1 | 8.718
- methoxy: COCNS(=O)(=O)c1cccc(S)c1 | COCNS(=O)(=[OH+])c1cccc(S)c1 | 8.773
- formyl: O=CCNS(=O)(=O)c1cccc(S)c1 | O=CCNS(=O)(=[OH+])c1cccc(S)c1 | 8.778
- methylsulfonyl: CS(=O)(=O)CNS(=O)(=O)c1cccc(S)c1 | CS(=O)(=O)CNS(=O)(=[OH+])c1cccc(S)c1 | 8.818
- carboxy: O=C(O)CNS(=O)(=O)c1cccc(S)c1 | O=C(O)CNS(=O)(=[OH+])c1cccc(S)c1 | 8.872
- acetyl: CC(=O)CNS(=O)(=O)c1cccc(S)c1 | CC(=O)CNS(=O)(=[OH+])c1cccc(S)c1 | 8.913
- hydroxymethyl: O=S(=O)(NCCO)c1cccc(S)c1 | O=S(=[OH+])(NCCO)c1cccc(S)c1 | 8.966